## Electron affinities of radicals (calculated, isolated molecules, 298.15 K, ±0.02 eV)

radical                           anion                              electron affinity (eV)
CCC(=O)[CH]N                      CCC(=O)[CH-]N                      1.105
CNC(=O)[CH]N(C)C                  CNC(=O)[CH-]N(C)C                  1.143
CCC(=O)C[NH]                      CCC(=O)C[NH-]                      1.257
C[CH]C(=O)CN                      C[CH-]C(=O)CN                      1.787
C=C[CH]C(=O)c1cccc(C=O)c1         C=C[CH-]C(=O)c1cccc(C=O)c1         2.248
O=C(O)[C]1CSC(S)([N+](=O)[O-])C1  O=C(O)[C-]1CSC(S)([N+](=O)[O-])C1  2.426
[O]CCC(Cl)Cc1ccc(Cl)cc1           [O-]CCC(Cl)Cc1ccc(Cl)cc1           2.516
C[N]C(=O)CN(C)C                   C[N-]C(=O)CN(C)C                   2.712
[CH2]S(=O)(=O)c1nc(O)cs1          [CH2-]S(=O)(=O)c1nc(O)cs1          2.758
CS(=O)(=O)c1nc([O])cs1            CS(=O)(=O)c1nc([O-])cs1            2.919
O=C(O)C1CSC([S])([N+](=O)[O-])C1  O=C(O)C1CSC([S-])([N+](=O)[O-])C1  3.086
N#C[CH]C(=O)c1cccc(C=O)c1         N#C[CH-]C(=O)c1cccc(C=O)c1         3.291
[O]C(=O)C1=CC(=O)C=CC1=O          O=C1C=CC(=O)C(C(=O)[O-])=C1        4.079
[O]C(=O)C1CSC(S)([N+](=O)[O-])C1  O=C([O-])C1CSC(S)([N+](=O)[O-])C1  4.105